**Isomers, calculated (isolated molecules, 298.15 K)**

**C4H11NO3Si (±1.7 kJ/mol)**

{"isomer": "CN(C)[SiH2]OCC(=O)O", "relative_enthalpy_kj_per_mol": 0}
{"isomer": "NCCO[SiH2]CC(=O)O", "relative_enthalpy_kj_per_mol": 11}
{"isomer": "NC[SiH2]OCCC(=O)O", "relative_enthalpy_kj_per_mol": 32}
{"isomer": "CC(=O)NCC(O)(O)[SiH3]", "relative_enthalpy_kj_per_mol": 142}
{"isomer": "CO[C@@](O)([SiH3])CC(N)=O", "relative_enthalpy_kj_per_mol": 174}

**C10H14N4O (±3 kJ/mol)**

{"isomer": "O=C(Nc1ncccn1)N1CCCCC1", "relative_enthalpy_kj_per_mol": 0}
{"isomer": "CC(C)c1[nH]ccc1[C@@H](O)c1cnn[nH]1", "relative_enthalpy_kj_per_mol": 167}

**C6H9NO4S (±0.9 kJ/mol)**

{"isomer": "CC(=O)O/C=C/C=N/S(C)(=O)=O", "relative_enthalpy_kj_per_mol": 0}
{"isomer": "CC(=O)O/C=C\\C=N\\S(C)(=O)=O", "relative_enthalpy_kj_per_mol": 3}
{"isomer": "CC(=O)O/C=C/C=N\\S(C)(=O)=O", "relative_enthalpy_kj_per_mol": 10}
{"isomer": "CC(=O)O/C=C\\C=N/S(C)(=O)=O", "relative_enthalpy_kj_per_mol": 15}

**C16H29NOS2 (±1.3 kJ/mol)**

{"isomer": "CS[C@@H]1CCS[C@@]2(C(C)(C)C)C[C@H](C(N)=O)CCC[C@@H]12", "relative_enthalpy_kj_per_mol": 0}
{"isomer": "CS[C@@H]1CCS[C@]2(C(C)(C)C)C[C@@H](C(N)=O)CCC[C@H]12", "relative_enthalpy_kj_per_mol": 15}
{"isomer": "CS[C@@H]1CCS[C@]2(C(C)(C)C)C[C@@H](C(N)=O)CCC[C@@H]12", "relative_enthalpy_kj_per_mol": 17}
{"isomer": "CS[C@@H]1CCS[C@@]2(C(C)(C)C)C[C@@H](C(N)=O)CCC[C@H]12", "relative_enthalpy_kj_per_mol": 36}